Distorted molecules: computed forces (eV/Å, ±0.009) and positions (Å); atoms in the order of the SMILES, hydrogens last

# O=C1CCCCN1[N+](=O)[O-]

Energy above the relaxed shape: 8.880 eV

18
forces, positions
O 2.258 0.296 2.927 -2.392 0.391 -0.985
C -2.803 -1.222 -11.530 -1.336 0.441 -0.265
C 30.014 7.702 -3.833 -1.351 0.611 1.045
C -1.534 -1.655 -6.483 -0.014 -0.351 1.805
C -4.279 -2.266 4.057 1.336 -0.103 0.807
C 1.290 -2.883 -0.950 0.959 -0.436 -0.567
N -3.341 2.427 5.644 -0.155 0.220 -1.136
N 12.608 -14.857 2.888 -0.302 0.469 -2.432
O -2.377 2.984 0.851 0.568 -0.502 -3.027
O -8.698 10.235 -6.271 -0.882 1.151 -3.003
H -25.075 -6.296 12.667 -2.024 0.419 1.371
H -2.226 -1.023 -0.755 -0.725 1.548 1.380
H 0.322 1.027 2.616 0.059 -0.281 2.818
H 0.266 0.294 0.334 -0.367 -1.376 1.572
H 0.298 1.326 -0.376 2.010 -0.890 1.207
H 1.933 2.331 -0.059 1.355 0.889 1.083
H 0.198 2.385 -0.844 0.862 -1.621 -0.547
H 1.144 -0.805 -0.886 1.756 -0.053 -1.150

Bond to hydrogen, length, relaxed length, force on H away from its neighbour:
C3–H11 0.772 1.086 28.772
C3–H12 1.176 1.092 -2.216
C4–H13 1.018 1.089 2.697
C4–H14 1.109 1.093 -0.427
C5–H15 1.111 1.089 -0.894
C5–H16 1.030 1.091 2.265
C6–H17 1.189 1.092 -2.407
C6–H18 1.059 1.086 1.057

# C/N=C(\C)Cc1ccc(C)cc1

Energy above the relaxed shape: 4.053 eV

27
forces, positions
C 2.406 -2.250 1.507 2.903 -2.906 0.193
N -0.748 3.428 -0.289 2.629 -1.617 -0.240
C 4.400 -1.938 -2.724 1.934 -0.754 0.492
C 1.784 -8.391 -1.724 1.510 -0.963 1.873
C -1.232 -1.768 -2.497 1.798 0.614 -0.093
C -1.939 2.030 -3.957 0.304 0.751 -0.168
C 8.873 -1.698 2.827 -0.444 1.865 0.336
C -5.674 5.492 2.927 -1.696 2.030 0.162
C -4.014 -3.226 -4.101 -2.430 1.286 -0.643
C 5.551 -2.116 -3.133 -4.043 1.579 -0.929
C -1.514 0.224 0.053 -1.767 0.259 -1.436
C -1.075 -0.105 1.779 -0.385 0.088 -1.261
H -1.153 2.181 0.865 3.491 -3.674 -0.491
H -1.656 -1.699 0.546 1.951 -3.290 0.360
H -0.652 0.136 -1.272 3.448 -2.950 1.209
H -3.833 5.051 2.652 0.937 -0.261 2.156
H -0.237 0.646 -0.274 2.317 -1.293 2.551
H 1.298 2.279 0.299 0.830 -1.978 1.824
H 1.329 2.604 2.825 2.126 1.279 0.578
H -1.326 -1.137 1.385 2.398 0.869 -1.054
H -0.817 -0.677 -0.979 0.133 2.514 1.069
H 0.774 -2.420 -1.864 -2.167 2.962 0.804
H -1.451 2.613 1.883 -4.275 2.277 -0.247
H -0.732 0.266 1.396 -3.979 1.852 -2.024
H -0.876 -1.009 0.314 -4.543 0.660 -0.847
H 1.638 1.860 1.711 -2.401 -0.435 -2.182
H 0.877 -0.377 -0.154 0.035 -0.683 -1.863

Bond to hydrogen, length, relaxed length, force on H away from its neighbour:
C1–H13 1.185 1.086 -2.486
C1–H14 1.040 1.093 2.231
C1–H15 1.154 1.093 -1.433
C4–H16 0.949 1.088 6.839
C4–H17 1.104 1.091 -0.534
C4–H18 1.223 1.090 -2.626
C5–H19 1.000 1.092 4.063
C5–H20 1.161 1.088 -2.081
C7–H21 1.136 1.082 -1.433
C8–H22 1.226 1.082 -3.114
C10–H23 1.003 1.088 3.434
C10–H24 1.130 1.091 -1.330
C10–H25 1.049 1.089 1.326
C11–H26 1.200 1.083 -3.005
C12–H27 1.065 1.083 0.706

# CC(=O)N/C=C/c1ccccc1

Energy above the relaxed shape: 8.405 eV

23
forces, positions
C -5.542 0.596 -10.077 3.968 2.679 -0.050
C 11.426 -13.420 -8.101 2.331 2.542 0.147
O -9.365 10.481 8.110 1.769 3.242 0.726
N -1.058 5.029 2.184 1.928 1.148 -0.274
C 4.205 6.594 1.147 0.679 0.684 0.034
C -0.715 -10.790 -3.876 0.236 -0.394 -0.311
C -4.562 8.654 3.861 -0.927 -1.163 -0.120
C 3.484 -14.151 -5.820 -2.169 -0.176 0.573
C -4.962 0.149 -0.204 -3.221 -0.924 0.815
C 9.643 -1.123 -1.268 -3.691 -2.130 0.238
C -11.113 1.342 2.334 -2.393 -2.983 -0.281
C 3.541 -1.141 -1.412 -1.261 -2.390 -0.395
H 0.038 0.338 1.859 4.383 1.960 -0.814
H 3.285 1.411 6.086 4.328 3.008 0.762
H 0.110 -1.979 1.645 3.967 3.673 -0.765
H 2.293 -2.142 -1.860 2.603 0.689 -0.739
H -2.273 2.043 1.864 0.272 1.409 0.603
H -0.059 0.707 -0.111 0.969 -1.072 -0.812
H 2.719 10.345 3.322 -1.905 0.643 0.821
H -1.024 0.372 0.919 -3.999 -0.350 1.253
H -3.095 -1.274 0.744 -4.507 -2.677 0.433
H 0.561 -0.841 -0.374 -2.699 -3.950 -0.584
H 2.462 -1.200 -0.971 -0.585 -3.020 -0.841

Bond to hydrogen, length, relaxed length, force on H away from its neighbour:
C1–H13 1.128 1.088 -1.460
C1–H14 0.947 1.088 6.956
C1–H15 1.224 1.087 -2.567
N4–H16 0.939 1.005 3.615
C5–H17 1.007 1.079 3.441
C6–H18 1.117 1.085 -0.418
C8–H19 0.896 1.082 11.183
C9–H20 1.061 1.081 1.331
C10–H21 1.002 1.080 3.362
C11–H22 1.059 1.081 0.713
C12–H23 1.026 1.082 2.781

# O=C(CC1CCC1)SCC(F)F

Energy above the relaxed shape: 10.579 eV

24
forces, positions
O 1.168 -0.308 -0.025 0.866 0.414 1.605
C 1.668 -1.229 -0.247 -0.263 0.252 1.197
C -1.315 11.202 -24.058 -0.689 -1.126 0.752
C -2.189 5.619 4.714 0.124 -1.736 -0.418
C 0.530 9.484 0.818 0.442 -1.031 -1.661
C 0.450 -8.931 -7.310 0.590 -2.208 -2.262
C -7.392 -5.146 -2.153 -0.153 -2.841 -1.165
S -1.375 2.562 -0.072 -1.360 1.499 1.318
C -13.705 -7.240 11.942 -0.181 2.891 2.038
C 8.734 5.157 -11.661 0.416 3.485 1.128
F 1.210 -0.090 2.282 -0.388 4.064 0.088
F -0.940 -0.634 -1.912 1.245 4.444 1.802
H -2.958 -11.981 21.236 -0.813 -1.466 1.463
H 2.498 0.593 1.455 -1.838 -1.136 0.243
H 6.908 -1.410 3.310 0.933 -1.895 0.044
H -0.342 0.543 -0.899 -0.511 -0.576 -1.889
H -0.831 -0.203 1.264 1.261 -0.296 -1.908
H -1.975 0.994 -0.116 0.316 -2.433 -3.307
H 1.747 0.581 2.206 1.457 -2.749 -2.653
H 0.946 -2.006 0.656 0.010 -3.783 -0.776
H 3.355 0.595 -0.604 -1.475 -2.948 -1.248
H 1.157 0.598 -0.295 0.224 2.271 2.826
H 3.041 -1.024 -1.759 -1.157 3.491 2.636
H -0.391 2.276 1.230 1.035 2.673 0.510

Bond to hydrogen, length, relaxed length, force on H away from its neighbour:
C3–H13 0.798 1.094 24.491
C3–H14 1.257 1.091 -2.878
C4–H15 0.945 1.089 7.769
C5–H16 1.080 1.091 0.720
C5–H17 1.128 1.087 -1.013
C6–H18 1.104 1.087 0.398
C6–H19 1.094 1.089 0.309
C7–H20 1.032 1.088 2.228
C7–H21 1.329 1.092 -3.348
C9–H22 1.081 1.088 -0.125
C9–H23 1.292 1.088 -3.586
C10–H24 1.193 1.088 -2.388

# CC(=O)CCC(=N)OCc1ccc(C)cc1

Energy above the relaxed shape: 0.554 eV

33
forces, positions
C 0.008 0.008 -0.005 -2.075 -0.131 -1.376
C -0.018 0.014 0.009 -2.478 0.089 0.054
O 0.007 0.001 -0.007 -3.040 -0.762 0.709
C 0.033 -0.013 -0.015 -2.144 1.447 0.645
C -0.008 0.011 -0.009 -1.972 1.394 2.162
C -0.014 0.000 -0.010 -0.728 0.616 2.481
N 0.017 0.001 0.028 -0.631 -0.599 2.829
O -0.226 0.129 0.235 0.366 1.378 2.250
C 0.238 1.610 1.327 1.602 0.661 2.078
C -0.919 -7.315 -1.096 1.681 0.207 0.721
C 0.447 2.424 -0.609 1.866 0.900 -0.404
C -0.096 -0.809 -0.360 1.878 0.379 -1.692
C 0.137 0.753 -0.322 1.687 -0.988 -1.911
C 0.032 0.026 -0.020 1.666 -1.543 -3.307
C -0.051 0.182 0.977 1.489 -1.812 -0.806
C 0.387 2.664 -0.056 1.471 -1.291 0.485
H 0.005 -0.004 0.009 -2.396 0.706 -1.997
H -0.008 -0.008 -0.004 -2.494 -1.061 -1.747
H 0.002 -0.003 -0.001 -0.984 -0.171 -1.424
H -0.018 -0.002 0.012 -1.243 1.839 0.170
H -0.012 0.007 0.002 -2.962 2.120 0.375
H 0.012 0.001 0.002 -2.835 0.913 2.615
H 0.000 -0.010 0.002 -1.874 2.405 2.556
H 0.002 -0.004 -0.006 -1.560 -1.000 2.912
H 0.007 -0.116 -0.261 1.691 -0.104 2.845
H 0.002 0.147 0.392 2.372 1.417 2.216
H 0.064 0.270 -0.376 2.021 1.961 -0.251
H 0.000 0.009 0.045 2.045 1.036 -2.536
H -0.021 -0.013 0.021 2.391 -1.036 -3.943
H -0.015 -0.016 0.004 0.683 -1.413 -3.761
H 0.001 -0.015 0.000 1.894 -2.607 -3.310
H -0.005 -0.029 0.024 1.341 -2.874 -0.954
H 0.011 0.099 0.068 1.291 -1.937 1.332

Bond to hydrogen, length, relaxed length, force on H away from its neighbour:
C1–H17 1.091 1.091 -0.010
C1–H18 1.085 1.085 0.011
C1–H19 1.093 1.093 0.002
C4–H20 1.091 1.091 -0.021
C4–H21 1.093 1.093 0.013
C5–H22 1.087 1.087 -0.009
C5–H23 1.089 1.089 -0.009
N7–H24 1.015 1.015 -0.001
C9–H25 1.087 1.087 -0.102
C9–H26 1.088 1.088 0.153
C11–H27 1.083 1.083 0.221
C12–H28 1.083 1.083 -0.030
C14–H29 1.090 1.090 -0.032
C14–H30 1.091 1.091 0.010
C14–H31 1.088 1.088 0.015
C15–H32 1.082 1.082 0.026
C16–H33 1.080 1.080 -0.008

# Oc1nccc(-c2ccncc2)n1

Energy above the relaxed shape: 4.622 eV

20
forces, positions
O -4.138 -2.085 -0.065 3.008 -2.054 1.424
C 0.796 1.567 -3.030 1.630 -1.954 1.086
N 13.339 -1.457 5.934 0.789 -3.086 0.974
C -13.940 1.400 -3.382 -0.264 -2.897 0.540
C 1.403 0.976 0.602 -0.819 -1.650 0.190
C 6.497 1.361 -2.168 -0.072 -0.557 0.265
C -7.688 -4.038 3.979 -0.206 0.853 -0.377
C 4.859 -5.637 1.539 0.673 1.772 -0.656
C -0.423 8.063 -2.602 0.393 2.910 -1.112
N -3.673 -1.396 0.840 -0.801 3.422 -1.337
C -0.619 -0.369 1.484 -1.834 2.572 -0.931
C 0.979 1.640 -3.501 -1.580 1.292 -0.280
N -1.016 0.987 1.951 1.313 -0.828 0.506
H 1.744 -0.117 0.394 2.865 -2.997 1.638
H 1.450 -0.406 -0.532 -1.125 -3.620 0.609
H -4.130 -0.524 -1.268 -1.712 -1.422 -0.181
H 1.635 0.097 0.156 1.656 1.416 -0.582
H 0.051 -0.351 -0.268 1.181 3.647 -1.276
H 2.661 -0.038 -0.643 -2.974 2.877 -0.898
H 0.214 0.325 0.581 -2.413 0.596 -0.186

Bond to hydrogen, length, relaxed length, force on H away from its neighbour:
O1–H14 0.977 0.963 -0.056
C4–H15 1.126 1.082 -0.880
C5–H16 0.994 1.077 4.065
C8–H17 1.048 1.079 1.512
C9–H18 1.091 1.082 -0.160
C11–H19 1.181 1.082 -2.597
C12–H20 1.090 1.080 -0.321